**Computed heats of reaction (gas phase, 298.15 K, ±0.8 kcal/mol)**

reaction                                                                                             reaction enthalpy (kcal/mol)  Gibbs energy of reaction (kcal/mol)
CC(=O)OCOC(=O)C(O)C(N)=O + O ⇌ CC(=O)O + NC(=O)C(O)C(=O)OCO                                          -0.8                          -2.8
CC(=O)OCOC(=O)C(O)C(N)=O + O ⇌ CC(=O)OCOC(=O)C(O)C(=O)O + N                                          5.0                           4.9
CC(=O)OCOC(=O)C(O)C(N)=O + O ⇌ CC(=O)OCO + NC(=O)C(O)C(=O)O                                          -5.3                          -6.9
CC(=O)OCOC(=O)C(O)C(N)=O ⇌ CC(=O)OCOC(=O)C(=O)C(N)=O + [H][H]                                        27.1                          17.3
COC(=O)c1cccc(C(=O)NCC(C)(C)C)c1 + O[N+](=O)[O-] ⇌ COC(=O)c1cc(C(=O)NCC(C)(C)C)ccc1[N+](=O)[O-] + O  -22.9                         -21.3
COC(=O)c1cccc(C(=O)NCC(C)(C)C)c1 + O ⇌ CC(C)(C)CNC(=O)c1cccc(C(=O)O)c1 + CO                          5.1                           3.8
COC(=O)c1cccc(C(=O)NCC(C)(C)C)c1 + O[N+](=O)[O-] ⇌ COC(=O)c1cccc(C(=O)NCC(C)(C)C)c1[N+](=O)[O-] + O  -21.9                         -19.9
COC(=O)c1cccc(C(=O)NCC(C)(C)C)c1 + C ⇌ CC(C)C + CCNC(=O)c1cccc(C(=O)OC)c1                            5.9                           3.2
CC(=O)OC1CCCC(N(C)C)O1 + ClCl ⇌ CC(=O)OC1CC(Cl)CC(N(C)C)O1 + Cl                                      -28.2                         -27.5
CC(=O)OC1CCCC(N(C)C)O1 + ClCl ⇌ CC(=O)OC1CCCC(N(C)CCl)O1 + Cl                                        -29.7                         -28.6
CC(=O)OC1CCCC(N(C)C)O1 + C ⇌ CC + CN(C)C1CCCC(OC=O)O1                                                11.6                          11.3
CC(=O)OC1CCCC(N(C)C)O1 + O ⇌ CC(=O)O + CN(C)C1CCCC(O)O1                                              1.0                           -0.3
CN(C)CC(O)=CC(F)(F)F + O ⇌ CN(C)CC(O)C(O)C(F)(F)F                                                    -4.9                          7.4
CN(C)CC(O)=CC(F)(F)F + C ⇌ CCN(C)C + OC=CC(F)(F)F                                                    10.0                          7.4
CN(C)CC(O)=CC(F)(F)F + Br ⇌ CN(C)CC(O)(Br)CC(F)(F)F                                                  -13.8                         -2.7
CN(C)CC(O)=CC(F)(F)F + Br ⇌ CN(C)CC(O)C(Br)C(F)(F)F                                                  -6.8                          4.1
CC(=O)Nc1ccc(OC(C)=O)cn1 + O[N+](=O)[O-] ⇌ CC(=O)Nc1cc([N+](=O)[O-])c(OC(C)=O)cn1 + O                -24.2                         -22.3
CC(=O)Nc1ccc(OC(C)=O)cn1 + C ⇌ CC + CC(=O)Oc1ccc(NC=O)nc1                                            8.9                           8.7
CC(=O)Nc1ccc(OC(C)=O)cn1 + ClCl ⇌ CC(=O)Nc1ccc(OC(=O)CCl)cn1 + Cl                                    -22.5                         -21.4
CC(=O)Nc1ccc(OC(C)=O)cn1 + ClCl ⇌ CC(=O)Nc1ncc(OC(C)=O)cc1Cl + Cl                                    -24.4                         -23.1
COc1ccc(-c2ccncn2)cc1 + ClCl ⇌ COc1ccc(-c2ccnc(Cl)n2)cc1 + Cl                                        -30.4                         -29.7
COc1ccc(-c2ccncn2)cc1 + O[N+](=O)[O-] ⇌ COc1ccc(-c2ncncc2[N+](=O)[O-])cc1 + O                        -22.2                         -20.7
COc1ccc(-c2ccncn2)cc1 + O[N+](=O)[O-] ⇌ COc1ccc(-c2ccncn2)c([N+](=O)[O-])c1 + O                      -24.7                         -23.1
COc1ccc(-c2ccncn2)cc1 + ClCl ⇌ ClCOc1ccc(-c2ccncn2)cc1 + Cl                                          -29.7                         -28.9